**Calculated conformers (gas phase, atoms numbered as in the SMILES, hydrogens last, ±0.4 kJ/mol)**

**C=CC[C@H]1C(=O)NC(=O)[C@@H]1C(=C)C**

| conformer | shape | ΔE (kJ/mol) |
| --- | --- | --- |
| 1 | C1-C2-C3-C4 -115°; C2-C3-C4-C5 -58°; C8-C10-C11-C12 132° | 0.0 |
| 2 | C1-C2-C3-C4 116°; C2-C3-C4-C5 176°; C8-C10-C11-C12 -94° | 3.7 |
| 3 | C1-C2-C3-C4 -112°; C2-C3-C4-C5 -58°; C8-C10-C11-C12 -94° | 4.5 |
| 4 | C1-C2-C3-C4 105°; C2-C3-C4-C5 -59°; C8-C10-C11-C12 128° | 5.0 |
| 5 | C1-C2-C3-C4 118°; C2-C3-C4-C5 71°; C8-C10-C11-C12 132° | 5.6 |

**C=CC[C@H]1C(=O)NC(=O)[C@H]1C(C)C**

| conformer | shape | ΔE (kJ/mol) |
| --- | --- | --- |
| 1 | C1-C2-C3-C4 126°; C2-C3-C4-C5 167°; C8-C10-C11-C12 49° | 0.0 |
| 2 | C1-C2-C3-C4 -4°; C2-C3-C4-C5 167°; C8-C10-C11-C12 47° | 0.4 |
| 3 | C1-C2-C3-C4 -115°; C2-C3-C4-C5 168°; C8-C10-C11-C12 -75° | 2.5 |
| 4 | C1-C2-C3-C4 118°; C2-C3-C4-C5 71°; C8-C10-C11-C12 49° | 4.0 |
| 5 | C1-C2-C3-C4 -121°; C2-C3-C4-C5 -53°; C8-C10-C11-C12 -176° | 7.6 |

**C=CC[C@H]1C(=O)NC(=O)[C@H]1CC**

| conformer | shape | ΔE (kJ/mol) |
| --- | --- | --- |
| 1 | C1-C2-C3-C4 125°; C2-C3-C4-C5 166°; C8-C10-C11-C12 51° | 0.0 |
| 2 | C1-C2-C3-C4 -4°; C2-C3-C4-C5 168°; C8-C10-C11-C12 -68° | 0.3 |
| 3 | C1-C2-C3-C4 -3°; C2-C3-C4-C5 166°; C8-C10-C11-C12 49° | 0.7 |
| 4 | C1-C2-C3-C4 -124°; C2-C3-C4-C5 -51°; C8-C10-C11-C12 -166° | 1.5 |
| 5 | C1-C2-C3-C4 -116°; C2-C3-C4-C5 170°; C8-C10-C11-C12 -68° | 2.6 |